Computed bond lengths and angles (gas phase, atoms numbered as in the SMILES, hydrogens last)

**CC(=O)NC(=O)[C@@H]1N(C#N)CCC[C@]1(C(F)(F)F)S(C)(=O)=O**

bond: length (Å)
- C1-C2: 1.495
- C2=O3: 1.207
- C2-N4: 1.411
- N4-C5: 1.366
- C5=O6: 1.211
- C5-C7: 1.553
- C7-N8: 1.464
- N8-C9: 1.339
- C9#N10: 1.162
- N8-C11: 1.476
- C11-C12: 1.518
- C12-C13: 1.528
- C13-C14: 1.533
- C14-C15: 1.545
- C15-F16: 1.343
- C15-F17: 1.333
- C15-F18: 1.327
- C14-S19: 1.848
- S19-C20: 1.762
- S19=O21: 1.433
- S19=O22: 1.432
- C14-C7: 1.553
- C1-H23: 1.088
- C1-H24: 1.084
- C1-H25: 1.087
- N4-H26: 1.010
- C7-H27: 1.090
- C11-H28: 1.089
- C11-H29: 1.088
- C12-H30: 1.088
- C12-H31: 1.089
- C13-H32: 1.089
- C13-H33: 1.089
- C20-H34: 1.086
- C20-H35: 1.089
- C20-H36: 1.084

angle: value (degrees)
- C1-C2-O3: 124.2
- C1-C2-N4: 118.4
- O3-C2-N4: 117.4
- C2-N4-C5: 128.6
- N4-C5-O6: 125.4
- N4-C5-C7: 114.3
- O6-C5-C7: 120.2
- C5-C7-N8: 109.1
- C5-C7-C14: 113.9
- N8-C7-C14: 108.7
- C7-N8-C9: 114.2
- C7-N8-C11: 119.7
- C9-N8-C11: 115.8
- N8-C9-N10: 178.3

**CC(=O)NC(=O)N1CNC[C@@H](OC(F)(F)F)[C@@H]1C(=O)O**

bond: length (Å)
- C1-C2: 1.497
- C2=O3: 1.208
- C2-N4: 1.404
- N4-C5: 1.378
- C5=O6: 1.228
- C5-N7: 1.365
- N7-C8: 1.477
- C8-N9: 1.433
- N9-C10: 1.457
- C10-C11: 1.519
- C11-O12: 1.448
- O12-C13: 1.338
- C13-F14: 1.340
- C13-F15: 1.319
- C13-F16: 1.337
- C11-C17: 1.526
- C17-C18: 1.535
- C18=O19: 1.202
- C18-O20: 1.330
- C17-N7: 1.461
- C1-H21: 1.087
- C1-H22: 1.084
- C1-H23: 1.087
- N4-H24: 1.007
- C8-H25: 1.084
- C8-H26: 1.094
- N9-H27: 1.013
- C10-H28: 1.087
- C10-H29: 1.090
- C11-H30: 1.088
- C17-H31: 1.090
- O20-H32: 0.981

angle: value (degrees)
- C1-C2-O3: 123.8
- C1-C2-N4: 119.0
- O3-C2-N4: 117.2
- C2-N4-C5: 128.8
- N4-C5-O6: 122.7
- N4-C5-N7: 115.3
- O6-C5-N7: 122.0
- C5-N7-C8: 124.5
- C5-N7-C17: 116.9
- C8-N7-C17: 114.9
- N7-C8-N9: 113.0
- C8-N9-C10: 110.6
- N9-C10-C11: 112.1
- C10-C11-O12: 106.6